**Computed electron affinities of radicals (gas phase, 298.15 K, from a machine-learned potential, ±2 kJ/mol)**

| radical | anion | electron affinity (kJ/mol) |
| --- | --- | --- |
| NCN1CCN([O])CC1 | NCN1CCN([O-])CC1 | 70 |
| [NH]Cc1csc(CN)n1 | [NH-]Cc1csc(CN)n1 | 110 |
| [NH]CN1CCN(O)CC1 | [NH-]CN1CCN(O)CC1 | 113 |
| [NH]Cc1nc(CN)cs1 | [NH-]Cc1nc(CN)cs1 | 120 |
| [O]N=CN1CCCC1 | [O-]N=CN1CCCC1 | 129 |
| CSC(C)(C)[CH]C(=O)O | CSC(C)(C)[CH-]C(=O)O | 187 |
| CC([O])C(C)O | CC([O-])C(C)O | 240 |
| CSC(C)(C)CC([O])=O | CSC(C)(C)CC(=O)[O-] | 320 |
| O=CC(=O)[S] | O=CC(=O)[S-] | 329 |